## Enthalpies of isomers (computed, gas phase, 298.15 K)

### C11H15NO (±2 kJ/mol)

isomer	enthalpy above the lowest of these (kJ/mol)
Cc1cccc(C(=O)CN(C)C)c1	77.5
CCc1cccc(C(=O)CCN)c1	22.6
CC(C)c1cccc(C(=O)CN)c1	22.6
CC(C)CC(=O)c1cccc(N)c1	0.0

### C12H20O2 (±1 kJ/mol)

isomer	enthalpy above the lowest of these (kJ/mol)
C=C[C@@H](CC(C)=O)C[C@H](C=C)COC	2.8
C=C[C@H](COC)C[C@H](C=C)CC(C)=O	0.0

### C13H14O2 (±1 kJ/mol)

isomer	enthalpy above the lowest of these (kJ/mol)
C#CC[C@H](O)/C=C\c1ccc(OC)cc1	7.1
C#CC[C@H](O)/C=C/c1ccc(OC)cc1	0.0

### C7H14F2O2 (±0.9 kJ/mol)

isomer	enthalpy above the lowest of these (kJ/mol)
CC(C)[C@H](O)[C@H](O)CC(F)F	0.9
CC(C)[C@H](O)[C@@H](O)CC(F)F	0.0